Dissociation curves of C=CCC(=N)O and C1CCOC1, H···O, calculated (isolated molecules, molecules kept rigid in the shapes that they have in contact, zero with the same shapes far apart, from a machine-learned potential, ±0.4 kJ/mol)

distance (Å)	energy (kJ/mol)
1.32	-9
1.52	-41
1.72	-47
1.92	-44
2.12	-37
2.42	-27
2.72	-19
3.22	-11
3.72	-6
4.72	-2
5.72	-1
7.72	0